## Conformers, calculated (gas phase, atoms numbered as in the SMILES, hydrogens last, from a machine-learned potential, ±0.1 kcal/mol)

### O=NOc1ccc(C2CC2)o1

{"conformer": "1", "shape": "O1-N2-O3-C4 -179°; N2-O3-C4-C5 -91°; C6-C7-C8-C9 -145°", "delta_e_kcal_per_mol": 0.00}
{"conformer": "2", "shape": "O1-N2-O3-C4 180°; N2-O3-C4-C5 -89°; C6-C7-C8-C9 -22°", "delta_e_kcal_per_mol": 0.46}
{"conformer": "3", "shape": "O1-N2-O3-C4 -180°; N2-O3-C4-C5 -91°; C6-C7-C8-C9 -36°", "delta_e_kcal_per_mol": 1.44}

### O=[N+]([O-])Nc1ccc(-c2ccccc2)o1

{"conformer": "1", "shape": "O1-N2-N4-C5 26°; N2-N4-C5-C6 -106°; C7-C8-C9-C10 175°", "delta_e_kcal_per_mol": 0.00}
{"conformer": "2", "shape": "O1-N2-N4-C5 159°; N2-N4-C5-C6 -88°; C7-C8-C9-C10 172°", "delta_e_kcal_per_mol": 0.86}

### O=[N+]([O-])c1ccc(-c2ccc([C@@H]3CO3)o2)cc1

{"conformer": "1", "shape": "O1-N2-C4-C5 1°; C6-C7-C8-C9 1°; C10-C11-C12-C13 60°", "delta_e_kcal_per_mol": 0.00}
{"conformer": "2", "shape": "O1-N2-C4-C5 -179°; C6-C7-C8-C9 -4°; C10-C11-C12-C13 -13°", "delta_e_kcal_per_mol": 0.53}

### O=[N+]([O-])c1ccc(-c2ccc(O)o2)cc1

{"conformer": "1", "shape": "O1-N2-C4-C5 0°; C6-C7-C8-C9 0°; C10-C11-O12-H20 180°", "delta_e_kcal_per_mol": 0.00}
{"conformer": "2", "shape": "O1-N2-C4-C5 -1°; C6-C7-C8-C9 1°; C10-C11-O12-H20 1°", "delta_e_kcal_per_mol": 0.58}

### O=[N+]([O-])c1ccc(Cc2ccccc2)o1

{"conformer": "1", "shape": "O1-N2-C4-C5 -179°; C6-C7-C8-C9 0°; C7-C8-C9-C10 93°", "delta_e_kcal_per_mol": 0.00}
{"conformer": "2", "shape": "O1-N2-C4-C5 179°; C6-C7-C8-C9 103°; C7-C8-C9-C10 -101°", "delta_e_kcal_per_mol": 0.61}
{"conformer": "3", "shape": "O1-N2-C4-C5 -179°; C6-C7-C8-C9 -109°; C7-C8-C9-C10 92°", "delta_e_kcal_per_mol": 0.64}

### O=[N+]([O-])c1ccc(OC(F)(F)F)o1

{"conformer": "1", "shape": "O1-N2-C4-C5 0°; C6-C7-O8-C9 0°; C7-O8-C9-F10 61°", "delta_e_kcal_per_mol": 0.00}
{"conformer": "2", "shape": "O1-N2-C4-C5 180°; C6-C7-O8-C9 -179°; C7-O8-C9-F10 61°", "delta_e_kcal_per_mol": 1.39}